Geometry (computed, gas phase, Å, at the energy minimum)

52
C15H28BN2O4PS
B 1.944 -1.532 1.048
C -0.089 -0.780 -3.043
H -2.606 3.717 1.334
C 0.748 0.241 -2.278
H 3.330 2.918 -2.065
O 1.250 1.134 -0.035
O 2.452 -2.777 1.284
C -1.746 -0.804 -1.145
C -2.202 -1.217 1.831
H -1.930 0.315 -2.968
H -3.123 -3.971 1.375
H 0.540 -2.116 -0.500
C 2.447 2.811 -1.455
H 1.632 0.220 1.784
H 2.074 -1.551 -1.076
H 1.658 3.564 0.479
N -3.465 -0.843 4.090
H -1.546 -1.834 -0.839
C -2.902 -1.004 3.091
C -1.556 -0.664 -2.653
O 3.839 0.023 -1.291
N 3.691 1.030 -0.271
H -1.107 1.174 -0.700
C 0.649 0.027 -0.766
H 4.676 0.263 -1.693
H -2.937 1.499 2.444
H 3.492 3.510 0.392
H 3.667 0.507 0.599
C -0.841 0.160 -0.377
C 2.461 1.733 -0.420
H -2.789 -0.594 -0.898
C -2.427 -3.935 2.211
O 2.126 -0.579 2.007
H 0.274 -1.789 -2.839
H 0.029 -0.613 -4.114
H -2.948 -1.357 1.047
H -1.289 3.057 0.369
H -3.162 1.359 0.702
H -2.959 -3.736 3.139
H 1.793 0.194 -2.579
H 1.509 3.013 -1.943
C -1.825 2.959 1.314
H -1.913 -4.890 2.289
H -1.119 3.173 2.116
H 2.844 -2.829 2.158
H -2.154 -1.415 -3.172
C -2.424 1.565 1.483
P -1.106 0.272 1.475
S -1.153 -2.692 1.934
C 2.544 3.164 0.012
H 0.373 1.240 -2.514
C 1.274 -1.319 -0.369

Structure: CC[P@@]([C@H](C#N)SC)[C@@H]1CCCC[C@@]1(CB(O)O)OC1(NO)CC1

27
C10H10N2O5
N -1.049 0.803 -0.876
C -4.863 1.389 1.858
C 3.757 -0.159 -1.223
H -4.225 0.867 2.572
N 5.017 -1.911 -0.047
C 3.748 -1.230 -0.344
C 1.387 -1.045 -0.017
O 4.979 -2.868 0.710
C -2.552 -0.106 0.637
H 0.306 1.528 -2.082
H 2.536 1.300 -2.188
H 0.482 -1.392 0.449
O -1.259 -0.122 0.158
C 0.162 0.801 -1.291
H 4.684 0.160 -1.672
O 6.027 -1.475 -0.577
H -3.083 1.901 0.113
C 2.553 0.466 -1.499
H -4.584 2.446 1.819
H -5.898 1.304 2.174
H 2.630 -2.526 0.932
O -4.781 0.806 0.570
O -2.821 -0.878 1.504
C -3.509 0.898 0.014
C 2.587 -1.685 0.259
C 1.358 0.043 -0.902
H -3.588 0.687 -1.050

Structure: COCC(=O)O/N=C\c1ccc([N+](=O)[O-])cc1